Reaction thermochemistry (calculated, isolated molecules, 298.15 K, ±1 kcal/mol):

{"reaction": "O=C(Nc1nccnc1NC1CCc2[nH]cnc21)c1ncsn1 + ClCl = O=C(Nc1nccnc1NC1c2nc[nH]c2CC1Cl)c1ncsn1 + Cl", "type": "chlorination of a saturated carbon", "reaction_enthalpy_kcal_per_mol": -31.3}
{"reaction": "O=C(Nc1nccnc1NC1CCc2[nH]cnc21)c1ncsn1 + O[N+](=O)[O-] = O=C(Nc1ncc([N+](=O)[O-])nc1NC1CCc2[nH]cnc21)c1ncsn1 + O", "type": "nitration of the aromatic ring with nitric acid", "reaction_enthalpy_kcal_per_mol": -29.7}
{"reaction": "O=C(Nc1nccnn1)c1cccnc1 + O[N+](=O)[O-] = O=C(Nc1nncc([N+](=O)[O-])n1)c1cccnc1 + O", "type": "nitration of the aromatic ring with nitric acid", "reaction_enthalpy_kcal_per_mol": -23.9}
{"reaction": "O=C(Nc1nccnn1)c1cccnc1 + O = Nc1nccnn1 + O=C(O)c1cccnc1", "type": "hydrolysis of the C(=O)-N bond", "reaction_enthalpy_kcal_per_mol": -6.7}
{"reaction": "O=C(Nc1ncco1)C1CCOCC1 + C = CC1CCOCC1 + O=CNc1ncco1", "type": "exchange of groups with methane", "reaction_enthalpy_kcal_per_mol": 9.7}
{"reaction": "O=C(Nc1ncco1)C1CCOCC1 + O[N+](=O)[O-] = O=C(Nc1ncc([N+](=O)[O-])o1)C1CCOCC1 + O", "type": "nitration of the aromatic ring with nitric acid", "reaction_enthalpy_kcal_per_mol": -22.5}
{"reaction": "O=C(Nc1ncncc1F)c1nnnc2c1CCC2 + ClCl = O=C(Nc1nc(Cl)ncc1F)c1nnnc2c1CCC2 + Cl", "type": "chlorination of the aromatic ring", "reaction_enthalpy_kcal_per_mol": -27.8}
{"reaction": "O=C(Nc1ncncc1F)c1nnnc2c1CCC2 + ClCl = O=C(Nc1ncncc1F)c1nnnc2c1CC(Cl)C2 + Cl", "type": "chlorination of a saturated carbon", "reaction_enthalpy_kcal_per_mol": -28.4}
{"reaction": "O=C(Nc1ncno1)Nc1ccccc1NCc1ccon1 + O = Nc1ncno1 + O=C(O)Nc1ccccc1NCc1ccon1", "type": "hydrolysis of the C(=O)-N bond", "reaction_enthalpy_kcal_per_mol": 0.7}
{"reaction": "O=C(Nc1ncno1)Nc1ccccc1NCc1ccon1 + O[N+](=O)[O-] = O=C(Nc1ncno1)Nc1cc([N+](=O)[O-])ccc1NCc1ccon1 + O", "type": "nitration of the aromatic ring with nitric acid", "reaction_enthalpy_kcal_per_mol": -32.4}
{"reaction": "O=C(Nc1ncon1)C(F)(CO)Cc1cnncn1 + O = Nc1ncon1 + O=C(O)C(F)(CO)Cc1cnncn1", "type": "hydrolysis of the C(=O)-N bond", "reaction_enthalpy_kcal_per_mol": 0.9}
{"reaction": "O=C(Nc1ncon1)C(F)(CO)Cc1cnncn1 = O=CC(F)(Cc1cnncn1)C(=O)Nc1ncon1 + [H][H]", "type": "loss of hydrogen from the alcohol", "reaction_enthalpy_kcal_per_mol": 25.0}